Conformers (computed, isolated molecules, atoms numbered as in the SMILES, hydrogens last, machine-learned potential, ±0.4 kJ/mol)

CSN1CCO[C@@H](S)C1:

conformer	shape	relative energy (kJ/mol)
1	C1-S2-N3-C4 67°; O6-C7-S8-H18 91°; S2 on N3 equatorial; S8 on C7 axial	0.00
2	C1-S2-N3-C4 66°; O6-C7-S8-H18 -72°; S2 on N3 equatorial; S8 on C7 axial	3.36
3	C1-S2-N3-C4 -67°; O6-C7-S8-H18 65°; S2 on N3 equatorial; S8 on C7 equatorial	3.75
4	C1-S2-N3-C4 -119°; O6-C7-S8-H18 90°; S2 on N3 equatorial; S8 on C7 axial	3.83
5	C1-S2-N3-C4 -122°; O6-C7-S8-H18 -76°; S2 on N3 equatorial; S8 on C7 axial	6.02

C1C[C@@H]2NCSC[C@@H]2CO1:

conformer	shape	relative energy (kJ/mol)
1	N4 on C3 equatorial; C7 on C8 axial; C2 on C3 axial; C9 on C8 equatorial	0.00
2	differs in other angles	11.77
3	differs in other angles	13.20
4	differs in other angles	14.40
5	differs in other angles	15.56

CC(=O)CCC(=O)C(=O)CB(O)O:

conformer	shape	relative energy (kJ/mol)
1	C1-C2-C4-C5 102°; C2-C4-C5-C6 55°; C4-C5-C6-O7 88°; C5-C6-C8-O9 -6°; C6-C8-C10-B11 -66°; hydrogen bond O12-H···O7 1.99 Å	0.00
2	C1-C2-C4-C5 55°; C2-C4-C5-C6 60°; C4-C5-C6-O7 -87°; C5-C6-C8-O9 25°; C6-C8-C10-B11 57°; hydrogen bond O12-H···O3 2.09 Å	10.91
3	C1-C2-C4-C5 90°; C2-C4-C5-C6 58°; C4-C5-C6-O7 94°; C5-C6-C8-O9 -18°; C6-C8-C10-B11 57°	18.65

CO/C(CP(C)C)=N\COC(F)(F)F:

conformer	shape	relative energy (kJ/mol)
1	C1-O2-C3-C4 -5°; O2-C3-C4-P5 -81°; C3-C4-P5-C6 -175°; C3-N8-C9-O10 176°; N8-C9-O10-C11 -92°	0.00
2	C1-O2-C3-C4 10°; O2-C3-C4-P5 77°; C3-C4-P5-C6 72°; C3-N8-C9-O10 177°; N8-C9-O10-C11 -92°	1.71
3	C1-O2-C3-C4 1°; O2-C3-C4-P5 171°; C3-C4-P5-C6 75°; C3-N8-C9-O10 177°; N8-C9-O10-C11 -89°	6.11

CC(=O)O[C@@H]1CCC[C@@H](C=O)N1:

conformer	shape	relative energy (kJ/mol)
1	C1-C2-O4-C5 179°; C2-O4-C5-C6 -169°; C8-C9-C10-O11 -95°; O4 on C5 axial; C10 on C9 equatorial	0.00
2	C1-C2-O4-C5 -179°; C2-O4-C5-C6 -82°; C8-C9-C10-O11 -99°; O4 on C5 axial; C10 on C9 equatorial	7.32
3	C1-C2-O4-C5 178°; C2-O4-C5-C6 -169°; C8-C9-C10-O11 -19°; O4 on C5 equatorial; C10 on C9 axial; hydrogen bond N12-H···O3 2.26 Å	14.67
4	C1-C2-O4-C5 -178°; C2-O4-C5-C6 -81°; C8-C9-C10-O11 135°; O4 on C5 equatorial; C10 on C9 axial	18.71

CC(=O)O[C@@H]1CCC[C@H](C=O)N1:

conformer	shape	relative energy (kJ/mol)
1	C1-C2-O4-C5 180°; C2-O4-C5-C6 -169°; C8-C9-C10-O11 95°; O4 on C5 equatorial; C10 on C9 equatorial; hydrogen bond N12-H···O3 2.26 Å	0.00
2	C1-C2-O4-C5 180°; C2-O4-C5-C6 -170°; C8-C9-C10-O11 29°; O4 on C5 equatorial; C10 on C9 equatorial; hydrogen bond N12-H···O3 2.25 Å	1.23
3	C1-C2-O4-C5 180°; C2-O4-C5-C6 -82°; C8-C9-C10-O11 19°; O4 on C5 axial; C10 on C9 axial	5.72
4	C1-C2-O4-C5 -179°; C2-O4-C5-C6 -85°; C8-C9-C10-O11 13°; O4 on C5 equatorial; C10 on C9 equatorial	8.62
5	C1-C2-O4-C5 -180°; C2-O4-C5-C6 70°; C8-C9-C10-O11 14°; O4 on C5 equatorial; C10 on C9 equatorial; hydrogen bond N12-H···O3 2.17 Å	10.43